**Enthalpies of isomers (calculated, isolated molecules, 298.15 K)**

**C5H6F3NO2S (±2 kJ/mol)**

isomer	enthalpy above the lowest of these (kJ/mol)
NC(=O)CSC(=O)CC(F)(F)F	0
NC(=O)COC(=S)CC(F)(F)F	58
O=C(O)[C@@H]1CCN(C(F)(F)F)S1	60
NC(=O)C[C@@]1(OC(F)(F)F)CS1	80
N[C@@H]1[C@H](SC(=O)O)[C@H]1C(F)(F)F	98
CS[C@@H]1NC(=O)[C@@H]1OC(F)(F)F	134
CS(=O)(=O)C[C@@H](C#N)C(F)(F)F	137
C[S@@](=O)[C@@H](C#N)COC(F)(F)F	195
C[S@@](=O)/C=N\C(=O)CC(F)(F)F	202
C[S@@](=O)CC(=O)/N=C/C(F)(F)F	208
C#CCS(=O)(=O)NCC(F)(F)F	271
C#CCNS(=O)(=O)CC(F)(F)F	285

**C9H17BO4 (±1 kJ/mol)**

isomer	enthalpy above the lowest of these (kJ/mol)
COB(O)[C@@H]1CCCC[C@H](C(=O)O)C1	0
COB(O)[C@@H]1CCCC[C@@H](C(=O)O)C1	2

**C12H12N2O2 (±1.1 kJ/mol)**

isomer	enthalpy above the lowest of these (kJ/mol)
COc1ccc(CC(=O)/N=C\CC#N)cc1	0
COc1ccc(CC(=O)/N=C/CC#N)cc1	0

**C8H12BF5O4 (±1.2 kJ/mol)**

isomer	enthalpy above the lowest of these (kJ/mol)
CCO[C@@H]1[C@@H](B(O)O)[C@H](OC(F)(F)F)[C@H]1C(F)F	0
CCO[C@@H]1[C@@H](B(O)O)[C@@H](OC(F)(F)F)[C@H]1C(F)F	0
CCO[C@@H]1[C@@H](B(O)O)[C@H](OC(F)(F)F)[C@@H]1C(F)F	3
CCO[C@@H]1[C@@H](B(O)O)[C@@H](OC(F)(F)F)[C@@H]1C(F)F	5

**C14H16S (±1 kJ/mol)**

isomer	enthalpy above the lowest of these (kJ/mol)
C=C[C@@H](S/C=C/C(=C)C)c1ccccc1	0
C=C[C@@H](S/C=C\C(=C)C)c1ccccc1	8

**C8H8F3N3O3S (±3 kJ/mol)**

isomer	enthalpy above the lowest of these (kJ/mol)
N#C[C@@]1(C(F)(F)F)CN(/C=N/O)[C@@](S)(C(=O)O)C1	0
O=C(N[C@@H]1CCS[C@@H]1OC(F)(F)F)c1cnon1	15
FC(F)(F)OC/C(=N\[C@@H]1CCSO1)c1ncno1	100